## Bond strengths, calculated (gas phase, 298.15 K, some bonds left out, ±0.6 kcal/mol)

### COc1cc(C(N)=O)ccc1[N+](=O)[O-]

bond,radicals formed,bond dissociation enthalpy (kcal/mol)
C-N,COc1[c]ccc(C(N)=O)c1 + O=[N+][O-],68.0
C-O,[CH3] + NC(=O)c1ccc([N+](=O)[O-])c([O])c1,68.1
C-H,[CH2]Oc1cc(C(N)=O)ccc1[N+](=O)[O-] + [H],99.1
C-N,COc1cc([C]=O)ccc1[N+](=O)[O-] + [NH2],99.3
C-O,C[O] + NC(=O)c1c[c]c([N+](=O)[O-])cc1,100.2
C-C,COc1c[c]ccc1[N+](=O)[O-] + N[C]=O,100.6
N-H,COc1cc(C([NH])=O)ccc1[N+](=O)[O-] + [H],111.1
C-H,COc1[c]c(C(N)=O)ccc1[N+](=O)[O-] + [H],112.4
C-H,COc1cc(C(N)=O)[c]cc1[N+](=O)[O-] + [H],112.6
C-H,COc1cc(C(N)=O)c[c]c1[N+](=O)[O-] + [H],115.5

### CNC(=O)OCC(C)=O

bond,radicals formed,bond dissociation enthalpy (kcal/mol)
C-C,[CH2]OC(=O)NC + C[C]=O,81.7
C-O,CNC([O])=O + [CH2]C(C)=O,82.2
C-C,CNC(=O)OC[C]=O + [CH3],85.4
C-H,[CH2]NC(=O)OCC(C)=O + [H],94.4
C-N,[CH3] + CC(=O)COC([NH])=O,95.3
C-H,[CH2]C(=O)COC(=O)NC + [H],96.8
C-O,CN[C]=O + CC(=O)C[O],98.7
C-N,C[NH] + CC(=O)CO[C]=O,103.4
N-H,C[N]C(=O)OCC(C)=O + [H],107.2

### OB(O)Cc1cccc(Oc2ccccc2)c1

bond,radicals formed,bond dissociation enthalpy (kcal/mol)
C-O,OB(O)Cc1c[c]ccc1 + [O]c1ccccc1,81.0
C-O,[O]c1cccc(CB(O)O)c1 + [c]1ccccc1,81.1
C-H,OB(O)[CH]c1cccc(Oc2ccccc2)c1 + [H],87.3
C-B,O[B]O + [CH2]c1cccc(Oc2ccccc2)c1,93.3
C-C,[CH2]B(O)O + [c]1cccc(Oc2ccccc2)c1,100.2
C-H,OB(O)Cc1c[c]cc(Oc2ccccc2)c1 + [H],112.5
C-H,OB(O)Cc1cccc(Oc2c[c]ccc2)c1 + [H],112.7
C-H,OB(O)Cc1[c]c(Oc2ccccc2)ccc1 + [H],112.9
C-H,OB(O)Cc1[c]ccc(Oc2ccccc2)c1 + [H],113.2
C-H,OB(O)Cc1cccc(Oc2cc[c]cc2)c1 + [H],113.6
C-H,OB(O)Cc1cccc(Oc2[c]cccc2)c1 + [H],113.6
C-H,OB(O)Cc1cc[c]c(Oc2ccccc2)c1 + [H],114.1
O-H,[O]B(O)Cc1cccc(Oc2ccccc2)c1 + [H],114.5
B-O,[OH] + O[B]Cc1cccc(Oc2ccccc2)c1,150.3